Enthalpies of isomers, computed (gas phase, 298.15 K)

C5H7FN2O3 (±0.2 kcal/mol)

isomer: relative enthalpy (kcal/mol)
CC(=O)NCC(=O)O/N=C\F: 0.0
CC(=O)NCC(=O)O/N=C/F: 1.2

C8H9F3NOP (±0.6 kcal/mol)

CP(C)c1cccnc1OC(F)(F)F: 0.0
CP(C)c1cncc(OC(F)(F)F)c1: 6.7

C6H16SSi (±0.4 kcal/mol)

CSC[SiH2]C(C)(C)C: 0.0
CC(C)(C)CSC[SiH3]: 3.8

C5H10N6OS (±0.6 kcal/mol)

CNCN(CC(N)=O)c1nnns1: 0.0
CN(C)c1nc(N(N)/C=N/O)ns1: 35.6

C14H15F3N2O4 (±1 kcal/mol)

O=C(O[C@H]1Cc2ncncc21)[C@@]1(O)COCCC[C@@H]1C(F)(F)F: 0.0
COc1cc(O/C=N/C2CC2)c(C(N)=O)c(C(F)(F)F)c1OC: 17.9

C8H15N4P (±0.2 kcal/mol)

CP(C)[C@H]1C[C@@H](NN)c2cn[nH]c21: 0.0
CP(C)[C@H]1C[C@H](NN)c2cn[nH]c21: 0.2